## Computed geometry and vibrations of N[C@H]1CCC[C@@H](CC[C@H](C(=O)O)c2cccnc2)C1, C15H22N2O2 (isolated molecules, Å, at the energy minimum)

41
N[C@H]1CCC[C@@H](CC[C@H](C(=O)O)c2cccnc2)C1 C15H22N2O2
H 2.932 3.364 0.527
O 1.005 1.300 -2.155
C -2.424 -1.879 -0.983
C -3.852 -1.390 -0.796
H -3.569 0.594 -1.580
H -1.465 -3.671 -1.182
C 0.816 0.341 1.325
C 1.470 1.101 0.164
H -4.469 -1.709 -1.639
C 2.967 1.225 0.354
C 3.802 0.110 0.375
N -2.409 -3.339 -1.029
H -0.843 1.666 1.599
C 5.159 0.298 0.587
H -3.015 1.685 0.564
H -4.925 0.456 -0.476
H -3.380 0.206 1.441
C 3.551 2.475 0.543
C -1.561 0.111 0.308
H -1.034 0.109 2.379
C 1.237 0.418 -1.165
H 3.394 -0.879 0.217
C -1.547 -1.409 0.167
H 0.933 0.784 -2.969
H 1.307 0.666 2.244
H -0.529 -1.772 0.012
H -2.030 -1.429 -1.908
C -3.899 0.127 -0.647
H -1.195 0.551 -0.629
H 1.031 -0.723 1.212
H 6.691 1.770 0.934
O 1.297 -0.770 -1.356
N 4.855 2.672 0.748
H -4.258 -1.868 0.100
H 5.840 -0.540 0.609
C -0.684 0.591 1.461
H 1.052 2.107 0.100
C -2.998 0.595 0.491
H -2.965 -3.673 -1.806
C 5.636 1.591 0.768
H -1.922 -1.861 1.091

Frequencies (harmonic, cm-1): 20, 30, 44, 53, 68, 90, 131, 141, 157, 177, 233, 246, 264, 271, 296, 326, 348, 403, 409, 416, 427, 458, 480, 504, 506, 547, 593, 618, 643, 668, 727, 765, 784, 819, 822, 833, 855, 863, 889, 900, 934, 936, 948, 960, 975, 994, 1009, 1023, 1043, 1046, 1062, 1074, 1080, 1097, 1103, 1124, 1139, 1143, 1157, 1170, 1194, 1211, 1219, 1242, 1253, 1260, 1280, 1284, 1295, 1310, 1313, 1324, 1337, 1347, 1369, 1379, 1383, 1386, 1395, 1407, 1418, 1421, 1430, 1462, 1483, 1487, 1490, 1493, 1495, 1508, 1513, 1620, 1637, 1655, 1804, 2936, 2994, 3008, 3011, 3018, 3020, 3023, 3046, 3056, 3064, 3068, 3069, 3079, 3084, 3098, 3156, 3176, 3190, 3208, 3490, 3576, 3763
Zero-point energy: 224.6 kcal/mol
Entropy at 298.15 K (vibrations below 60 cm^-1 counted as 60): 570.3 J/(mol K)
Rotational constants (GHz): 0.890, 0.175, 0.166